## Geometry, calculated (isolated molecules, Å, at the energy minimum)

### CP(C)[C@@H]1NC(=O)[C@@H]1c1ccncc1, C10H13N2OP

27
CP(C)[C@@H]1NC(=O)[C@@H]1c1ccncc1 C10H13N2OP
H -2.0299 1.7113 0.9456
H 3.6446 -1.6641 0.1661
H -2.3889 -0.5677 -3.3477
C 2.7194 -1.9649 0.6569
C 0.5723 1.8594 1.2185
C -3.2688 0.7250 -0.5107
N 1.5867 0.9602 1.3782
H 2.4932 0.7100 -0.5405
P 1.2733 -1.3452 -0.2961
C -1.0276 0.3902 -1.9926
H 2.1755 0.7623 2.1700
C -0.9060 1.0286 -0.7601
H -1.0174 -1.4032 0.5388
H 2.6897 -3.0536 0.6751
C 0.4305 1.4996 -0.2729
C 1.5757 0.4605 -0.0017
H 0.7912 2.3200 -0.8947
H -4.1799 0.8495 0.0600
H 2.7241 -1.6050 1.6873
C -2.0641 1.2068 -0.0095
H 0.1328 -1.2453 1.8846
N -3.3929 0.0935 -1.6801
O 0.0292 2.6224 1.9736
C -0.0480 -1.7185 0.9189
C -2.2772 -0.0585 -2.3992
H -0.1642 0.2264 -2.6224
H -0.0731 -2.7997 1.0546

Rotational constants (GHz): 0.899, 0.517, 0.390

### COCOC(=O)C[S@@](C)=O, C5H10O4S

20
COCOC(=O)C[S@@](C)=O C5H10O4S
H 1.0193 -1.7827 -0.7193
C -1.2211 1.3576 -0.7744
O 2.7874 -0.7300 -0.7411
H -0.5962 2.1948 -1.0725
O -0.1963 0.9802 1.6569
S -1.4302 1.5153 1.0357
O -1.1427 -1.0055 -1.1733
H 1.6838 -1.2764 -2.3113
C -0.5556 0.0462 -1.0877
H 2.4450 -1.5265 1.1408
C 2.7557 -0.5871 0.6777
H -2.8593 0.1831 2.3086
H -2.3424 -0.6848 0.8282
H -3.6055 0.5864 0.7400
H 2.0722 0.2052 0.9791
C -2.6938 0.2590 1.2370
H -2.2055 1.4177 -1.2322
O 0.7595 0.2029 -1.2091
H 3.7684 -0.3478 0.9840
C 1.5572 -1.0076 -1.2670

Rotational constants (GHz): 1.906, 0.736, 0.620